## Isomers of C17H31N3O (calculated, isolated molecules, 298.15 K, ±0.3 kcal/mol)

{"isomer": "O=C(NC1CCCCC1)[C@@H]1CCC[C@H]2CNCNC[C@H]2C1", "relative_enthalpy_kcal_per_mol": 4.0}
{"isomer": "O=C(NC1CCCCC1)[C@@H]1CCC[C@@H]2CNCNC[C@@H]2C1", "relative_enthalpy_kcal_per_mol": 0.5}
{"isomer": "O=C(NC1CCCCC1)[C@@H]1CCC[C@@H]2CNCNC[C@H]2C1", "relative_enthalpy_kcal_per_mol": 1.4}
{"isomer": "O=C(NC1CCCCC1)[C@@H]1CCC[C@H]2CNCNC[C@@H]2C1", "relative_enthalpy_kcal_per_mol": 0.0}